A distorted molecule, computed positions (Å) and forces (kcal/mol/Å, ±0.2). Atoms in the order of the SMILES, hydrogens last

# O=C1N[C@H](S)[C@@H]1C(F)(F)F

Energy above the relaxed shape: 114.9 kcal/mol

{"atoms": ["O", "C", "N", "C", "S", "C", "C", "F", "F", "F", "H", "H", "H", "H"],
 "positions": [[-0.193, -1.394, 2.097], [0.195, -0.956, 1.126], [1.42, -0.798, 0.623], [0.941, -0.203, -0.845], [1.429, 1.35, -1.522], [-0.68, -0.511, -0.197], [-1.367, 0.676, 0.099], [-2.668, 0.623, 0.658], [-1.78, 1.344, -1.124], [-0.845, 1.67, 0.704], [2.245, -0.967, 0.8], [0.958, -1.193, -1.501], [1.266, 1.798, -0.541], [-1.29, -1.19, -0.507]],
 "forces": [[-47.1, -53.8, 135.0], [3.5, 29.7, -131.4], [-235.9, 112.6, -154.3], [-56.7, -126.8, 33.4], [47.1, -142.6, -248.7], [185.2, 78.4, 88.3], [-156.0, 109.2, -63.3], [44.3, -38.3, 2.7], [22.4, -33.3, 5.3], [57.5, 15.6, 45.0], [235.6, -53.1, 68.7], [15.8, 63.6, 14.2], [-43.0, 137.4, 262.7], [-72.8, -98.7, -57.6]]}